Computed electron affinities of radicals (gas phase, 298.15 K, from a machine-learned potential, ±2 kJ/mol):

radical: anion; electron affinity (kJ/mol)
- COC(=O)C1[CH]C(=O)NC1: COC(=O)C1[CH-]C(=O)NC1; 172
- COC(=O)[C]1CNC(=O)C1: COC(=O)[C-]1CNC(=O)C1; 182
- COC(=O)N1C[C](C#N)CC1=O: COC(=O)N1C[C-](C#N)CC1=O; 188
- COC(=O)N1C[C](C(N)=O)CC1=O: COC(=O)N1C[C-](C(N)=O)CC1=O; 188
- COC(=O)N1CC(C(C)(C)C)[CH]C1=O: COC(=O)N1CC(C(C)(C)C)[CH-]C1=O; 198
- COC(=O)N1C[C](C(=O)O)CC1=O: COC(=O)N1C[C-](C(=O)O)CC1=O; 209
- COC(=O)[C]1CC(=O)N(S(C)(=O)=O)C1: COC(=O)[C-]1CC(=O)N(S(C)(=O)=O)C1; 217
- COC(=O)[C]1CC(=O)N([N+](=O)[O-])C1: COC(=O)[C-]1CC(=O)N([N+](=O)[O-])C1; 233
- COC(=O)N1CC(C(N)=O)[CH]C1=O: COC(=O)N1CC(C(N)=O)[CH-]C1=O; 242
- COC(=O)C1[CH]C(=O)N(S(C)(=O)=O)C1: COC(=O)C1[CH-]C(=O)N(S(C)(=O)=O)C1; 248
- COC(=O)N1CC(C#N)[CH]C1=O: COC(=O)N1CC(C#N)[CH-]C1=O; 253
- COC(=O)N1CC(C(=O)O)[CH]C1=O: COC(=O)N1CC(C(=O)O)[CH-]C1=O; 258
- [CH2]S(=O)(=O)N1CC(C(=O)OC)CC1=O: [CH2-]S(=O)(=O)N1CC(C(=O)OC)CC1=O; 259
- COC(=O)C1[CH]C(=O)N([N+](=O)[O-])C1: COC(=O)C1[CH-]C(=O)N([N+](=O)[O-])C1; 262
- COC(=O)C1C[N]C(=O)C1: COC(=O)C1C[N-]C(=O)C1; 273
- COC(=O)N1CC(C([NH])=O)CC1=O: COC(=O)N1CC(C([NH-])=O)CC1=O; 334
- COC(=O)N1CC(C([O])=O)CC1=O: COC(=O)N1CC(C(=O)[O-])CC1=O; 385